Conformers of C[C@@H](CC(F)F)n1ncnc1Cl (computed, isolated molecules, atoms numbered as in the SMILES, hydrogens last, ±0.1 kcal/mol):

conformer: shape | energy above the lowest (kcal/mol)
1: C1-C2-C3-C4 -180°; C2-C3-C4-F5 59°; C1-C2-N7-N8 -73° | 0.00
2: C1-C2-C3-C4 -62°; C2-C3-C4-F5 -57°; C1-C2-N7-N8 -64° | 1.45
3: C1-C2-C3-C4 -168°; C2-C3-C4-F5 176°; C1-C2-N7-N8 -59° | 1.69
4: C1-C2-C3-C4 54°; C2-C3-C4-F5 170°; C1-C2-N7-N8 -55° | 1.97
5: C1-C2-C3-C4 -75°; C2-C3-C4-F5 69°; C1-C2-N7-N8 -72° | 2.48